Computed reaction thermochemistry (gas phase, 298.15 K, from a machine-learned potential, ±4 kJ/mol):

| reaction | type | ΔH (kJ/mol) | ΔG (kJ/mol) |
| --- | --- | --- | --- |
| O=CCNC(=O)c1cccc([N+](=O)[O-])c1 + C → CC=O + CNC(=O)c1cccc([N+](=O)[O-])c1 | exchange of groups with methane | 17.2 | 4.7 |
| O=CCNC(=O)c1cccc([N+](=O)[O-])c1 + NO → O=C(NCC=NO)c1cccc([N+](=O)[O-])c1 + O | oxime formation | -52.7 | -46.1 |
| O=Cc1cccc(C(=O)NCBr)c1 + ClCl → O=Cc1ccc(Cl)c(C(=O)NCBr)c1 + Cl | chlorination of the aromatic ring | -111.0 | -107.6 |
| O=Cc1cccc(C(=O)NCBr)c1 + ClCl → O=Cc1cccc(C(=O)NC(Cl)Br)c1 + Cl | chlorination of a saturated carbon | -104.3 | -101.8 |
| O=Cc1cccc(C(=O)NCC(F)(F)F)c1 + CN → CN=Cc1cccc(C(=O)NCC(F)(F)F)c1 + O | imine formation with methylamine | -24.6 | -19.1 |
| O=Cc1cccc(C(=O)NCC(F)(F)F)c1 + O[N+](=O)[O-] → O=Cc1cc(C(=O)NCC(F)(F)F)ccc1[N+](=O)[O-] + O | nitration of the aromatic ring with nitric acid | -97.7 | -90.9 |
| O=Cc1cccc(C(=O)NCC2CC2)c1 + OO → O=C(O)c1cccc(C(=O)NCC2CC2)c1 + O | oxidation of the C(=O)-H group with hydrogen peroxide | -365.6 | -358.9 |
| O=Cc1cccc(C(=O)NCC2CC2)c1 + [H][H] → CCCCNC(=O)c1cccc(C=O)c1 | opening of the three-membered ring with hydrogen | -151.6 | -118.6 |
| O=Cc1cccc(C(=O)NCCO)c1 + C → CCO + CNC(=O)c1cccc(C=O)c1 | exchange of groups with methane | 25.3 | 10.9 |
| O=Cc1cccc(C(=O)NCCO)c1 + C#N → N#CC(O)c1cccc(C(=O)NCCO)c1 | addition of hydrogen cyanide to the carbonyl group | -31.8 | 14.7 |
| O=Cc1cccc(C(=O)NCCl)c1 + O → O=C(NCCl)c1cccc(C(O)O)c1 | hydration of the carbonyl group | -16.5 | 31.1 |
| O=Cc1cccc(C(=O)NCCl)c1 + [H][H] → O=C(NCCl)c1cccc(CO)c1 | hydrogenation of the C=O bond | -59.8 | -24.9 |
| O=Cc1cccc(C(=O)NC[N+](=O)[O-])c1 + O[N+](=O)[O-] → O=Cc1cccc(C(=O)NC[N+](=O)[O-])c1[N+](=O)[O-] + O | nitration of the aromatic ring with nitric acid | -84.6 | -78.0 |
| O=Cc1cccc(C(=O)NC[N+](=O)[O-])c1 + O[N+](=O)[O-] → O=Cc1cc(C(=O)NC[N+](=O)[O-])ccc1[N+](=O)[O-] + O | nitration of the aromatic ring with nitric acid | -96.0 | -89.7 |
| C#CCOC(=O)c1cccc(C#C)c1 + ClCl → C#CCOC(=O)c1ccc(Cl)c(C#C)c1 + Cl | chlorination of the aromatic ring | -117.7 | -115.2 |
| C#CCOC(=O)c1cccc(C#C)c1 + C → C#CC + C#Cc1cccc(C(=O)OC)c1 | exchange of groups with methane | 0.6 | -4.9 |